**Bond dissociation enthalpy by substituent (computed, gas phase, 298.15 K, machine-learned potential, ±0.6 kcal/mol)**

{"substituent": "methylthio", "molecule": "CSC(NC(=O)c1ccccc1)C(C)C", "product": "CSC([N]C(=O)c1ccccc1)C(C)C + [H]", "bond_dissociation_enthalpy_kcal_per_mol": 104.0}
{"substituent": "bromo", "molecule": "CC(C)C(Br)NC(=O)c1ccccc1", "product": "CC(C)C(Br)[N]C(=O)c1ccccc1 + [H]", "bond_dissociation_enthalpy_kcal_per_mol": 105.7}
{"substituent": "carbamoyl", "molecule": "CC(C)C(NC(=O)c1ccccc1)C(N)=O", "product": "CC(C)C([N]C(=O)c1ccccc1)C(N)=O + [H]", "bond_dissociation_enthalpy_kcal_per_mol": 106.1}
{"substituent": "vinyl", "molecule": "C=CC(NC(=O)c1ccccc1)C(C)C", "product": "C=CC([N]C(=O)c1ccccc1)C(C)C + [H]", "bond_dissociation_enthalpy_kcal_per_mol": 106.5}
{"substituent": "cyano", "molecule": "CC(C)C(C#N)NC(=O)c1ccccc1", "product": "CC(C)C(C#N)[N]C(=O)c1ccccc1 + [H]", "bond_dissociation_enthalpy_kcal_per_mol": 107.0}
{"substituent": "fluoro", "molecule": "CC(C)C(F)NC(=O)c1ccccc1", "product": "CC(C)C(F)[N]C(=O)c1ccccc1 + [H]", "bond_dissociation_enthalpy_kcal_per_mol": 107.2}
{"substituent": "carboxy", "molecule": "CC(C)C(NC(=O)c1ccccc1)C(=O)O", "product": "CC(C)C([N]C(=O)c1ccccc1)C(=O)O + [H]", "bond_dissociation_enthalpy_kcal_per_mol": 107.5}
{"substituent": "methoxycarbonyl", "molecule": "COC(=O)C(NC(=O)c1ccccc1)C(C)C", "product": "COC(=O)C([N]C(=O)c1ccccc1)C(C)C + [H]", "bond_dissociation_enthalpy_kcal_per_mol": 108.0}

{"substituent": "H", "molecule": "C#CCC(=O)Nc1ccccc1", "product": "C#CCC(=O)[N]c1ccccc1 + [H]", "bond_dissociation_enthalpy_kcal_per_mol": 98.6}
{"substituent": "amino", "molecule": "C#CCC(=O)Nc1cccc(N)c1", "product": "C#CCC(=O)[N]c1cccc(N)c1 + [H]", "bond_dissociation_enthalpy_kcal_per_mol": 98.7}
{"substituent": "hydroxy", "molecule": "C#CCC(=O)Nc1cccc(O)c1", "product": "C#CCC(=O)[N]c1cccc(O)c1 + [H]", "bond_dissociation_enthalpy_kcal_per_mol": 98.9}
{"substituent": "bromo", "molecule": "C#CCC(=O)Nc1cccc(Br)c1", "product": "C#CCC(=O)[N]c1cccc(Br)c1 + [H]", "bond_dissociation_enthalpy_kcal_per_mol": 99.4}
{"substituent": "fluoro", "molecule": "C#CCC(=O)Nc1cccc(F)c1", "product": "C#CCC(=O)[N]c1cccc(F)c1 + [H]", "bond_dissociation_enthalpy_kcal_per_mol": 99.5}
{"substituent": "trifluoromethyl", "molecule": "C#CCC(=O)Nc1cccc(C(F)(F)F)c1", "product": "C#CCC(=O)[N]c1cccc(C(F)(F)F)c1 + [H]", "bond_dissociation_enthalpy_kcal_per_mol": 99.9}
{"substituent": "carboxy", "molecule": "C#CCC(=O)Nc1cccc(C(=O)O)c1", "product": "C#CCC(=O)[N]c1cccc(C(=O)O)c1 + [H]", "bond_dissociation_enthalpy_kcal_per_mol": 100.0}
{"substituent": "methylsulfonyl", "molecule": "C#CCC(=O)Nc1cccc(S(C)(=O)=O)c1", "product": "C#CCC(=O)[N]c1cccc(S(C)(=O)=O)c1 + [H]", "bond_dissociation_enthalpy_kcal_per_mol": 100.7}